Distorted molecules, calculated positions (Å) and forces (kcal/mol/Å, ±0.2). Atoms in the order of the SMILES, hydrogens last

CN(COc1ccccc1)[N+](=O)[O-]

Energy above the relaxed shape: 132.3 kcal/mol

{"atoms": ["C", "N", "C", "O", "C", "C", "C", "C", "C", "C", "N", "O", "O", "H", "H", "H", "H", "H", "H", "H", "H", "H", "H"],
 "positions": [[-1.106, 0.273, 2.249], [-1.814, -0.331, 1.016], [-1.098, -1.48, 0.513], [0.209, -1.473, 0.518], [0.834, -0.584, -0.265], [0.268, -0.085, -1.295], [0.984, 0.771, -2.14], [2.429, 0.985, -1.865], [2.827, 0.395, -0.594], [2.203, -0.348, -0.027], [-2.603, 0.46, 0.256], [-2.961, 0.058, -0.862], [-2.672, 1.627, 0.542], [-2.107, 0.922, 2.817], [-0.463, 1.085, 2.063], [-0.869, -0.518, 2.947], [-1.544, -2.252, 1.183], [-1.549, -1.745, -0.439], [-0.75, -0.082, -1.629], [0.654, 1.287, -3.041], [2.974, 1.568, -2.553], [4.044, 0.609, -0.578], [2.625, -0.759, 0.962]],
 "forces": [[-156.1, 34.1, 16.7], [42.6, 24.2, 60.6], [-130.0, -55.7, -6.2], [61.8, -9.4, 49.8], [45.1, -48.8, 53.0], [-63.4, 86.0, -120.9], [129.2, 29.8, -6.1], [-133.7, -32.0, 25.3], [399.4, 372.5, -357.9], [-262.6, -345.3, 355.2], [55.6, 15.8, -68.6], [-12.2, -28.2, 20.7], [-19.6, 28.6, 37.4], [68.4, -45.7, -33.3], [29.7, 7.1, -12.7], [11.9, -1.2, -8.1], [33.1, -2.4, -6.4], [1.8, 7.2, -9.8], [-15.1, -20.3, 15.1], [-15.5, -12.1, 8.4], [20.9, 12.5, -4.1], [-71.0, -18.0, 27.1], [-20.4, 1.4, -35.3]]}

CC(=O)O[C@H](CC#N)CC=O

Energy above the relaxed shape: 26.7 kcal/mol

{"atoms": ["C", "C", "O", "O", "C", "C", "C", "N", "C", "C", "O", "H", "H", "H", "H", "H", "H", "H", "H", "H"],
 "positions": [[-1.559, -2.444, 1.364], [-0.584, -1.294, 1.444], [0.009, -0.885, 2.429], [-0.411, -0.874, 0.141], [0.51, 0.287, -0.015], [-0.189, 1.488, 0.407], [-1.309, 1.838, -0.437], [-2.229, 2.022, -1.16], [1.038, 0.222, -1.39], [2.085, 1.258, -1.792], [2.624, 1.915, -0.905], [-2.519, -2.239, 0.948], [-1.633, -2.717, 2.453], [-1.273, -3.231, 0.776], [1.368, 0.05, 0.693], [0.569, 2.343, 0.307], [-0.477, 1.536, 1.448], [1.35, -0.779, -1.718], [0.074, 0.405, -2.116], [2.421, 1.159, -2.78]],
 "forces": [[-6.8, 32.0, 90.3], [9.6, -7.5, -24.1], [-23.1, -7.6, -37.5], [20.3, 26.7, 17.4], [37.3, -81.3, 48.3], [26.4, 82.5, 2.0], [-66.8, 5.0, -49.3], [53.2, -7.4, 41.3], [-65.8, 23.7, -85.6], [-5.0, -27.7, 96.3], [-8.9, 0.4, -37.8], [-16.4, 22.6, 0.9], [-8.9, -7.9, -28.5], [36.3, -44.2, -27.7], [-24.0, 15.6, -13.9], [-21.3, -22.7, 2.8], [-2.2, -11.9, 4.7], [3.5, 5.0, 10.1], [48.5, -7.6, 30.6], [14.3, 12.3, -40.3]]}

O=C(/C=C/O)C[SiH3]

Energy above the relaxed shape: 28.3 kcal/mol

{"atoms": ["O", "C", "C", "C", "O", "C", "Si", "H", "H", "H", "H", "H", "H", "H", "H"],
 "positions": [[-1.542, 1.178, -0.534], [-0.846, 0.296, -0.032], [0.131, 0.674, 1.013], [0.175, 1.787, 1.453], [1.065, 2.32, 2.46], [-0.933, -1.096, -0.622], [0.403, -1.411, -1.839], [0.784, -0.133, 1.38], [-0.401, 2.659, 1.088], [1.683, 1.579, 2.675], [-1.929, -1.315, -0.927], [-0.808, -1.822, 0.314], [1.717, -1.115, -1.234], [0.355, -2.834, -2.239], [0.217, -0.497, -3.036]],
 "forces": [[5.1, -13.8, 10.0], [-24.5, 31.6, -39.0], [3.0, -263.2, -77.8], [37.1, 291.7, 118.2], [-13.7, -53.9, -33.6], [16.2, -25.5, 94.8], [7.6, 2.9, -26.7], [-6.4, 9.1, -2.1], [1.6, -22.1, 5.1], [-15.5, 22.1, -1.7], [-16.5, 5.0, -16.3], [3.6, 25.4, -43.5], [-0.8, -0.3, 1.2], [1.1, 2.5, -1.3], [2.2, -11.5, 12.7]]}